Cube of single atoms of B and N, B10N8, computed:

Start (Å):
N 1.31 -0.08 0.03
N 2.73 0.08 0.09
B 2.75 1.30 0.03
B 2.83 2.59 0.01
B 1.83 2.70 0.13
B 0.44 2.87 -0.00
B -0.03 2.00 -0.02
N -0.06 -0.01 2.16
N 1.80 -0.05 2.80
N 2.70 0.39 2.84
B 2.90 1.82 2.78
B 2.51 2.88 2.81
B 1.17 2.73 2.82
B -0.02 2.61 2.92
N 0.01 1.28 2.87
N 2.76 -0.03 1.43
B 2.87 2.75 1.33
N 0.01 2.77 1.48

Relaxed: B10N8
Energy released: 60.9 eV, ±2%

Heated to 2200 K, 1.5 ps at each temperature: B10N2 and 3 N2 (nitrogen)

* * *

Table of single atoms of O and Si, Si11O11:

Start (Å):
O -3.51 -2.30 0.04
Si -1.86 -2.35 0.06
O -0.12 -2.33 -0.02
Si 1.55 -2.34 0.04
O 3.34 -2.39 0.11
Si 3.62 -1.10 -0.05
O 3.58 0.79 -0.04
Si 3.57 2.36 -0.04
O 1.80 2.33 0.00
Si 0.08 2.46 0.01
O -1.51 2.32 -0.03
Si -3.29 2.34 0.04
O -3.61 1.12 -0.01
Si -3.58 -0.70 0.00
O -3.52 -2.44 -1.79
Si -3.49 -2.32 -3.49
O -3.55 2.34 -1.80
Si -3.52 2.48 -3.57
O 3.63 -2.38 -1.77
Si 3.55 -2.39 -3.58
O 3.60 2.42 -1.72
Si 3.55 2.31 -3.59

Relaxed: Si11O11
Energy released: 861 kcal/mol, ±2%

Relaxed positions (Å):
O (-2.23, -1.45, 0.26); Si (-1.61, -2.67, 1.21); O (-0.01, -2.38, 1.03); Si (0.78, -1.18, 0.26); O (2.38, -1.52, 0.36); Si (3.59, -1.06, -0.62); O (3.25, 0.44, -1.20); Si (2.30, 0.87, -2.49); O (0.53, 0.16, 1.18); Si (-0.07, 1.68, 1.21); O (-0.29, 2.04, -0.40); Si (-3.44, 2.34, -0.50); O (-3.23, 0.71, -0.62); Si (-3.43, -0.92, -0.75); O (-0.74, 2.18, -2.99); Si (0.01, 1.31, -1.84); O (-3.02, 2.85, -2.00); Si (-2.12, 3.00, -3.37); O (3.58, -2.10, -1.93); Si (2.46, -2.26, -3.11); O (1.65, -0.75, -2.92); Si (-0.02, -1.04, -1.99)

* * *

Wheel of single atoms of Si, Si27:

Start (Å):
Si (6.62, 0.02, -0.00); Si (6.04, 2.29, -0.06); Si (5.00, 4.18, -0.03); Si (3.26, 5.70, -0.00); Si (1.15, 6.38, 0.04); Si (-1.10, 6.34, -0.01); Si (-3.43, 5.75, 0.04); Si (-4.96, 4.17, 0.01); Si (-6.06, 2.30, 0.04); Si (-6.71, 0.05, -0.08); Si (-6.07, -2.18, -0.01); Si (-4.90, -4.12, -0.06); Si (-3.45, -5.75, -0.04); Si (-1.02, -6.30, -0.03); Si (1.17, -6.39, -0.03); Si (3.36, -5.88, -0.13); Si (4.95, -4.25, 0.11); Si (5.99, -2.19, 0.05); Si (-4.57, -0.06, -0.14); Si (-2.23, -0.06, 0.10); Si (0.06, 0.04, -0.16); Si (2.22, 0.08, 0.04); Si (4.43, -0.04, -0.04); Si (-0.06, -4.39, 0.04); Si (0.03, -2.22, -0.03); Si (-0.01, 2.30, 0.14); Si (-0.05, 4.31, 0.02)

Relaxed: Si27
Energy released: 532 kcal/mol, ±2%